Computed isomers (isolated molecules, 298.15 K, ±1 kJ/mol):

C13H17Cl:

isomer: enthalpy above the lowest of these (kJ/mol)
Cl[C@H]1CCCC[C@H]1Cc1ccccc1: 0
Cl[C@H]1CCCC[C@@H]1Cc1ccccc1: 2

C12H14O3:

CC(=O)C/C=C(\O)COc1ccccc1: 0
CC(=O)C/C=C(/O)COc1ccccc1: 16

C13H14O:

C#CC/C=C/OCc1ccc(C)cc1: 0
C#CC/C=C\OCc1ccc(C)cc1: 1

C10H15NO2:

C=CO[C@H](/C=C/C1CCC1)C(N)=O: 0
C=CO[C@H](/C=C\C1CCC1)C(N)=O: 2

C12H24N2O2Si:

CC(=O)N[C@]12CCCC[C@@]1([Si](C)(C)C)NCO2: 0
CC(=O)N[C@]12CCCC[C@]1([Si](C)(C)C)NCO2: 50

C8H14O2:

CC(C)(C)/C=C/CC(=O)O: 0
CC(C)(C)/C=C\CC(=O)O: 19